**Calculated bonds broken and formed (isolated molecules, 298.15 K, bond dissociation enthalpies in kJ/mol, machine-learned potential, ±2 kJ/mol)**

CCC=CN=[N+]=[N-] + hydrogen peroxide (OO) -> water (O) + CCC=C(O)N=[N+]=[N-]: ΔH -285 kJ/mol
  broken: H-C in CCC=CN=[N+]=[N-] 454, O-O in hydrogen peroxide (OO) 210
  formed: H-O in water (O) 496, C-O in CCC=C(O)N=[N+]=[N-] 453